Reaction energies (calculated, isolated molecules, 298.15 K, machine-learned potential, ±0.03 eV):

reaction,heat of reaction (eV)
COc1cnc(CN)c(C=NO)c1 + C (methane) → CN (methylamine) + COc1cnc(C)c(C=NO)c1,0.192
Cc1ccc(N(C)C)cc1 + O[N+](=O)[O-] (nitric acid) → Cc1ccc(N(C)C)cc1[N+](=O)[O-] + O (water),-1.310
CC[Si](C)(CNC)c1ncns1 + ClCl (chlorine) → CC[Si](C)(c1ncns1)C(Cl)NC + Cl (hydrogen chloride),-1.567
COC(CC(=O)O)OC + CO (methanol) → COC(=O)CC(OC)OC + O (water),-0.225
NC(=O)c1nnn[nH]1 + C (methane) → Cc1nnn[nH]1 + NC=O (formamide),0.334
O=COCc1ccncc1 + C (methane) → COC=O (methyl formate) + Cc1ccncc1,0.107